Bond dissociation enthalpies of Cc1nnoc1C(=O)c1cccc2[nH]nnc12, calculated (isolated molecules, 298.15 K, some bonds left out, from a machine-learned potential, ±3 kJ/mol)

{"bond": "C-H", "radicals_formed": "[CH2]c1nnoc1C(=O)c1cccc2[nH]nnc12 + [H]", "bond_dissociation_enthalpy_kj_per_mol": 375.9}
{"bond": "C-C", "radicals_formed": "Cc1nnoc1[C]=O + [c]1cccc2[nH]nnc12", "bond_dissociation_enthalpy_kj_per_mol": 421.9}
{"bond": "N-H", "radicals_formed": "Cc1nnoc1C(=O)c1cccc2c1N=N[N]2 + [H]", "bond_dissociation_enthalpy_kj_per_mol": 442.1}
{"bond": "C-H", "radicals_formed": "Cc1nnoc1C(=O)c1c[c]cc2[nH]nnc12 + [H]", "bond_dissociation_enthalpy_kj_per_mol": 475.2}
{"bond": "C-H", "radicals_formed": "Cc1nnoc1C(=O)c1cc[c]c2[nH]nnc12 + [H]", "bond_dissociation_enthalpy_kj_per_mol": 477.6}
{"bond": "C-H", "radicals_formed": "Cc1nnoc1C(=O)c1[c]ccc2[nH]nnc12 + [H]", "bond_dissociation_enthalpy_kj_per_mol": 481.8}
{"bond": "C-C", "radicals_formed": "[CH3] + O=C(c1[c]nno1)c1cccc2[nH]nnc12", "bond_dissociation_enthalpy_kj_per_mol": 482.8}